## Deprotonation enthalpies (calculated, isolated molecules, 298.15 K, from a machine-learned potential, ±0.03 eV)

### NC(=O)c1cncc([N+](=O)[O-])c1

ion formed: atom | deprotonation enthalpy (eV)
- [NH-]C(=O)c1cncc([N+](=O)[O-])c1: N | 14.702

### CSC(CS)C(=O)NCCc1ccccc1

- CSC(C[S-])C(=O)NCCc1ccccc1: S | 14.674
- CSC(CS)C(=O)[N-]CCc1ccccc1: N | 15.063
- CS[C-](CS)C(=O)NCCc1ccccc1: C | 15.251

### CC(=O)Oc1cccc(NC(=O)CBr)c1

- CC(=O)Oc1cccc([N-]C(=O)CBr)c1: N | 14.641
- CC(=O)Oc1cccc(NC(=O)[CH-]Br)c1: C | 15.336
- [CH2-]C(=O)Oc1cccc(NC(=O)CBr)c1: C | 15.492